# Computed conformers (isolated molecules, atoms numbered as in the SMILES, hydrogens last, from a machine-learned potential, ±0.4 kJ/mol)

## O=S(=O)(Nc1cc[nH]c1)[C@H]1C[C@H]2SCC[C@H]21

{"conformer": "1", "shape": "O1-S2-N4-C5 -57°; S2-N4-C5-C6 -113°; O1-S2-C10-C11 -172°", "delta_e_kj_per_mol": 0.0}
{"conformer": "2", "shape": "O1-S2-N4-C5 -172°; S2-N4-C5-C6 113°; O1-S2-C10-C11 -171°", "delta_e_kj_per_mol": 1.8}
{"conformer": "3", "shape": "O1-S2-N4-C5 173°; S2-N4-C5-C6 62°; O1-S2-C10-C11 -39°", "delta_e_kj_per_mol": 3.7}
{"conformer": "4", "shape": "O1-S2-N4-C5 -170°; S2-N4-C5-C6 115°; O1-S2-C10-C11 -58°", "delta_e_kj_per_mol": 4.3}
{"conformer": "5", "shape": "O1-S2-N4-C5 59°; S2-N4-C5-C6 -64°; O1-S2-C10-C11 -38°", "delta_e_kj_per_mol": 5.3}

## O=S(=O)(Nc1cc[nH]c1)[C@H]1C[C@@H]2SCC[C@@H]12

{"conformer": "1", "shape": "O1-S2-N4-C5 57°; S2-N4-C5-C6 111°; O1-S2-C10-C11 74°", "delta_e_kj_per_mol": 0.0}
{"conformer": "2", "shape": "O1-S2-N4-C5 172°; S2-N4-C5-C6 -117°; O1-S2-C10-C11 -37°", "delta_e_kj_per_mol": 0.9}
{"conformer": "3", "shape": "O1-S2-N4-C5 -58°; S2-N4-C5-C6 61°; O1-S2-C10-C11 -172°", "delta_e_kj_per_mol": 4.4}
{"conformer": "4", "shape": "O1-S2-N4-C5 -161°; S2-N4-C5-C6 -142°; O1-S2-C10-C11 -161°", "delta_e_kj_per_mol": 8.8}

## O=S(=O)(Nc1cc[nH]c1)c1ccncc1CO

{"conformer": "1", "shape": "O1-S2-N4-C5 177°; S2-N4-C5-C6 -107°; O1-S2-C10-C11 151°; C14-C15-C16-O17 128°; C15-C16-O17-H28 99°; hydrogen bond N4-H···O17 2.21 Å; hydrogen bond O17-H···O1 2.07 Å", "delta_e_kj_per_mol": 0.0}
{"conformer": "2", "shape": "O1-S2-N4-C5 -176°; S2-N4-C5-C6 -71°; O1-S2-C10-C11 -151°; C14-C15-C16-O17 -129°; C15-C16-O17-H28 -99°; hydrogen bond N4-H···O17 2.21 Å; hydrogen bond O17-H···O1 2.06 Å", "delta_e_kj_per_mol": 1.5}
{"conformer": "3", "shape": "O1-S2-N4-C5 54°; S2-N4-C5-C6 128°; O1-S2-C10-C11 -7°; C14-C15-C16-O17 -110°; C15-C16-O17-H28 60°; hydrogen bond N4-H···O17 2.11 Å", "delta_e_kj_per_mol": 3.3}
{"conformer": "4", "shape": "O1-S2-N4-C5 53°; S2-N4-C5-C6 -58°; O1-S2-C10-C11 -9°; C14-C15-C16-O17 -108°; C15-C16-O17-H28 64°; hydrogen bond N4-H···O17 2.13 Å", "delta_e_kj_per_mol": 6.2}
{"conformer": "5", "shape": "O1-S2-N4-C5 179°; S2-N4-C5-C6 -139°; O1-S2-C10-C11 -100°; C14-C15-C16-O17 -96°; C15-C16-O17-H28 -73°; hydrogen bond O17-H···O3 2.02 Å", "delta_e_kj_per_mol": 11.8}

## O=S(=O)(Nc1ccc(Br)cc1)c1cnc(F)c(CCO)n1

{"conformer": "1", "shape": "O1-S2-N4-C5 -165°; S2-N4-C5-C6 121°; O1-S2-C12-C13 -125°; C15-C17-C18-C19 168°; C17-C18-C19-O20 64°; hydrogen bond O20-H···N21 2.08 Å", "delta_e_kj_per_mol": 0.0}
{"conformer": "2", "shape": "O1-S2-N4-C5 -55°; S2-N4-C5-C6 -110°; O1-S2-C12-C13 -7°; C15-C17-C18-C19 152°; C17-C18-C19-O20 -63°", "delta_e_kj_per_mol": 2.5}
{"conformer": "3", "shape": "O1-S2-N4-C5 -168°; S2-N4-C5-C6 120°; O1-S2-C12-C13 -115°; C15-C17-C18-C19 -81°; C17-C18-C19-O20 -176°", "delta_e_kj_per_mol": 8.8}
{"conformer": "4", "shape": "O1-S2-N4-C5 -170°; S2-N4-C5-C6 -63°; O1-S2-C12-C13 -118°; C15-C17-C18-C19 84°; C17-C18-C19-O20 180°", "delta_e_kj_per_mol": 9.3}

## O=S(=O)(Nc1ccc(C(F)(F)F)cc1)[C@H]1CN[C@H]2CCO[C@@H]12

{"conformer": "1", "shape": "O1-S2-N4-C5 -172°; S2-N4-C5-C6 130°; C7-C8-C9-F10 147°; O1-S2-C15-C16 -47°; hydrogen bond N4-H···O21 2.24 Å", "delta_e_kj_per_mol": 0.0}
{"conformer": "2", "shape": "O1-S2-N4-C5 -178°; S2-N4-C5-C6 -132°; C7-C8-C9-F10 -113°; O1-S2-C15-C16 -175°; hydrogen bond N4-H···O21 2.20 Å", "delta_e_kj_per_mol": 1.9}
{"conformer": "3", "shape": "O1-S2-N4-C5 -176°; S2-N4-C5-C6 -136°; C7-C8-C9-F10 36°; O1-S2-C15-C16 -173°; hydrogen bond N4-H···O21 2.27 Å", "delta_e_kj_per_mol": 2.1}
{"conformer": "4", "shape": "O1-S2-N4-C5 -172°; S2-N4-C5-C6 122°; C7-C8-C9-F10 -129°; O1-S2-C15-C16 -60°; hydrogen bond N4-H···O21 2.13 Å", "delta_e_kj_per_mol": 4.9}
{"conformer": "5", "shape": "O1-S2-N4-C5 -46°; S2-N4-C5-C6 -138°; C7-C8-C9-F10 -113°; O1-S2-C15-C16 56°; hydrogen bond N4-H···O21 2.29 Å", "delta_e_kj_per_mol": 5.2}

## O=S(=O)(Nc1ccc(C(F)(F)F)cc1)[C@H]1CN[C@@H]2CCO[C@H]21

{"conformer": "1", "shape": "O1-S2-N4-C5 -178°; S2-N4-C5-C6 119°; C7-C8-C9-F10 100°; O1-S2-C15-C16 -62°; hydrogen bond N4-H···O21 2.18 Å", "delta_e_kj_per_mol": 0.0}
{"conformer": "2", "shape": "O1-S2-N4-C5 -176°; S2-N4-C5-C6 120°; C7-C8-C9-F10 58°; O1-S2-C15-C16 -62°; hydrogen bond N4-H···O21 2.19 Å", "delta_e_kj_per_mol": 0.1}
{"conformer": "3", "shape": "O1-S2-N4-C5 -53°; S2-N4-C5-C6 -126°; C7-C8-C9-F10 141°; O1-S2-C15-C16 72°; hydrogen bond N4-H···O21 2.02 Å", "delta_e_kj_per_mol": 17.4}
{"conformer": "4", "shape": "O1-S2-N4-C5 -169°; S2-N4-C5-C6 -147°; C7-C8-C9-F10 164°; O1-S2-C15-C16 169°; hydrogen bond N4-H···O21 2.24 Å", "delta_e_kj_per_mol": 17.7}
{"conformer": "5", "shape": "O1-S2-N4-C5 -169°; S2-N4-C5-C6 36°; C7-C8-C9-F10 -49°; O1-S2-C15-C16 169°; hydrogen bond N4-H···O21 2.23 Å", "delta_e_kj_per_mol": 17.7}